Bond lengths and angles, calculated (gas phase, atoms numbered as in the SMILES, hydrogens last)

**C#Cc1cccc(C(C)C)c1C#C**

bond,length (Å)
C1#C2,1.207
C2-C3,1.429
C3:C4,1.394
C4:C5,1.387
C5:C6,1.388
C6:C7,1.395
C7-C8,1.511
C8-C9,1.528
C8-C10,1.528
C7:C11,1.404
C11-C12,1.430
C12#C13,1.207
C11:C3,1.412

angle,value (degrees)
C1-C2-C3,178.9
C2-C3-C4,119.5
C2-C3-C11,120.6
C4-C3-C11,119.8
C3-C4-C5,120.0
C4-C5-C6,120.1
C5-C6-C7,121.5
C6-C7-C8,120.0
C6-C7-C11,118.5
C8-C7-C11,121.5
C7-C8-C9,111.1
C7-C8-C10,111.1
C9-C8-C10,110.9
C7-C11-C12,120.8

**C#Cc1cccc(C)c1Cl**

bond,length (Å)
C1#C2,1.207
C2-C3,1.428
C3:C4,1.399
C4:C5,1.384
C5:C6,1.390
C6:C7,1.393
C7-C8,1.499
C7:C9,1.397
C9-Cl10,1.728
C9:C3,1.400

angle,value (degrees)
C1-C2-C3,178.2
C2-C3-C4,119.8
C2-C3-C9,121.6
C4-C3-C9,118.6
C3-C4-C5,120.3
C4-C5-C6,120.0
C5-C6-C7,121.5
C6-C7-C8,121.1
C6-C7-C9,117.6
C8-C7-C9,121.3
C7-C9-Cl10,119.0
C7-C9-C3,122.0
Cl10-C9-C3,119.0

**C#Cc1cccc(CN)c1S**

bond,length (Å)
C1#C2,1.208
C2-C3,1.428
C3:C4,1.400
C4:C5,1.383
C5:C6,1.391
C6:C7,1.391
C7-C8,1.510
C8-N9,1.463
C7:C10,1.404
C10-S11,1.762
C10:C3,1.406

angle,value (degrees)
C1-C2-C3,179.8
C2-C3-C4,119.0
C2-C3-C10,121.3
C4-C3-C10,119.6
C3-C4-C5,120.5
C4-C5-C6,119.4
C5-C6-C7,121.5
C6-C7-C8,120.0
C6-C7-C10,118.9
C8-C7-C10,121.1
C7-C8-N9,115.3
C7-C10-S11,117.8
C7-C10-C3,119.9
S11-C10-C3,122.3